Computed reaction thermochemistry (isolated molecules, 298.15 K, ±2 kJ/mol):

| reaction | ΔH (kJ/mol) | Gibbs energy of reaction (kJ/mol) |
| --- | --- | --- |
| O=[N+]([O-])CNCF + 3 hydrogen, [H][H] → NCNCF + 2 water, O | -441.4 | -426.5 |
| O=[N+]([O-])CNCF + chlorine, ClCl → O=[N+]([O-])C(Cl)NCF + hydrogen chloride, Cl | -95.9 | -92.4 |
| O=[N+]([O-])CNCF + chlorine, ClCl → O=[N+]([O-])CNC(F)Cl + hydrogen chloride, Cl | -120.2 | -117.3 |